Bonds broken and formed (calculated, isolated molecules, 298.15 K, bond dissociation enthalpies in kJ/mol, ±2 kJ/mol):

Cc1cncc(CN)c1 + bromine, BrBr -> NCBr + Cc1cncc(Br)c1
Broken: C-C in Cc1cncc(CN)c1 400.0, Br-Br in bromine, BrBr 192.5
Formed: C-Br in NCBr 285.1, C-Br in Cc1cncc(Br)c1 341.7
ΔH = 592.5 - 626.8 = -34.3 kJ/mol